Calculated bond lengths and angles (gas phase, atoms numbered as in the SMILES, hydrogens last):

C[Si](C)(C)[C@H]1CC[C@@H](C(N)=O)CC1:

{"bond": "C1-Si2", "length_angstrom": 1.872}
{"bond": "Si2-C3", "length_angstrom": 1.870}
{"bond": "Si2-C4", "length_angstrom": 1.870}
{"bond": "Si2-C5", "length_angstrom": 1.883}
{"bond": "C5-C6", "length_angstrom": 1.534}
{"bond": "C6-C7", "length_angstrom": 1.525}
{"bond": "C7-C8", "length_angstrom": 1.533}
{"bond": "C8-C9", "length_angstrom": 1.526}
{"bond": "C9-N10", "length_angstrom": 1.365}
{"bond": "C9=O11", "length_angstrom": 1.216}
{"bond": "C8-C12", "length_angstrom": 1.527}
{"bond": "C12-C13", "length_angstrom": 1.528}
{"bond": "C13-C5", "length_angstrom": 1.534}
{"bond": "C1-H14", "length_angstrom": 1.091}
{"bond": "C1-H15", "length_angstrom": 1.091}
{"bond": "C1-H16", "length_angstrom": 1.091}
{"bond": "C3-H17", "length_angstrom": 1.091}
{"bond": "C3-H18", "length_angstrom": 1.091}
{"bond": "C3-H19", "length_angstrom": 1.091}
{"bond": "C4-H20", "length_angstrom": 1.091}
{"bond": "C4-H21", "length_angstrom": 1.091}
{"bond": "C4-H22", "length_angstrom": 1.091}
{"bond": "C5-H23", "length_angstrom": 1.100}
{"bond": "C6-H24", "length_angstrom": 1.096}
{"bond": "C6-H25", "length_angstrom": 1.092}
{"bond": "C7-H26", "length_angstrom": 1.093}
{"bond": "C7-H27", "length_angstrom": 1.092}
{"bond": "C8-H28", "length_angstrom": 1.095}
{"bond": "N10-H29", "length_angstrom": 1.001}
{"bond": "N10-H30", "length_angstrom": 1.004}
{"bond": "C12-H31", "length_angstrom": 1.089}
{"bond": "C12-H32", "length_angstrom": 1.094}
{"bond": "C13-H33", "length_angstrom": 1.092}
{"bond": "C13-H34", "length_angstrom": 1.092}

{"angle": "C1-Si2-C3", "value_degrees": 109.3}
{"angle": "C1-Si2-C4", "value_degrees": 109.1}
{"angle": "C1-Si2-C5", "value_degrees": 109.3}
{"angle": "C3-Si2-C4", "value_degrees": 109.5}
{"angle": "C3-Si2-C5", "value_degrees": 110.0}
{"angle": "C4-Si2-C5", "value_degrees": 109.5}
{"angle": "Si2-C5-C6", "value_degrees": 112.3}
{"angle": "Si2-C5-C13", "value_degrees": 112.2}
{"angle": "C6-C5-C13", "value_degrees": 109.9}
{"angle": "C5-C6-C7", "value_degrees": 111.4}
{"angle": "C6-C7-C8", "value_degrees": 111.3}
{"angle": "C7-C8-C9", "value_degrees": 112.7}
{"angle": "C7-C8-C12", "value_degrees": 110.2}
{"angle": "C9-C8-C12", "value_degrees": 111.0}

O=C(NC1CCCCC1)c1nnnc2ccccc12:

{"bond": "O1=C2", "length_angstrom": 1.224}
{"bond": "C2-N3", "length_angstrom": 1.341}
{"bond": "N3-C4", "length_angstrom": 1.451}
{"bond": "C4-C5", "length_angstrom": 1.526}
{"bond": "C5-C6", "length_angstrom": 1.525}
{"bond": "C6-C7", "length_angstrom": 1.525}
{"bond": "C7-C8", "length_angstrom": 1.525}
{"bond": "C8-C9", "length_angstrom": 1.526}
{"bond": "C2-C10", "length_angstrom": 1.517}
{"bond": "C10:N11", "length_angstrom": 1.314}
{"bond": "N11:N12", "length_angstrom": 1.360}
{"bond": "N12:N13", "length_angstrom": 1.284}
{"bond": "N13:C14", "length_angstrom": 1.369}
{"bond": "C14:C15", "length_angstrom": 1.411}
{"bond": "C15:C16", "length_angstrom": 1.370}
{"bond": "C16:C17", "length_angstrom": 1.414}
{"bond": "C17:C18", "length_angstrom": 1.373}
{"bond": "C18:C19", "length_angstrom": 1.417}
{"bond": "C9-C4", "length_angstrom": 1.522}
{"bond": "C19:C10", "length_angstrom": 1.419}
{"bond": "C19:C14", "length_angstrom": 1.407}
{"bond": "N3-H20", "length_angstrom": 1.009}
{"bond": "C4-H21", "length_angstrom": 1.093}
{"bond": "C5-H22", "length_angstrom": 1.095}
{"bond": "C5-H23", "length_angstrom": 1.090}
{"bond": "C6-H24", "length_angstrom": 1.094}
{"bond": "C6-H25", "length_angstrom": 1.091}
{"bond": "C7-H26", "length_angstrom": 1.091}
{"bond": "C7-H27", "length_angstrom": 1.094}
{"bond": "C8-H28", "length_angstrom": 1.094}
{"bond": "C8-H29", "length_angstrom": 1.090}
{"bond": "C9-H30", "length_angstrom": 1.091}
{"bond": "C9-H31", "length_angstrom": 1.096}
{"bond": "C15-H32", "length_angstrom": 1.080}
{"bond": "C16-H33", "length_angstrom": 1.081}
{"bond": "C17-H34", "length_angstrom": 1.081}
{"bond": "C18-H35", "length_angstrom": 1.077}

{"angle": "O1-C2-N3", "value_degrees": 124.3}
{"angle": "O1-C2-C10", "value_degrees": 121.9}
{"angle": "N3-C2-C10", "value_degrees": 113.9}
{"angle": "C2-N3-C4", "value_degrees": 121.8}
{"angle": "N3-C4-C5", "value_degrees": 111.6}
{"angle": "N3-C4-C9", "value_degrees": 109.8}
{"angle": "C5-C4-C9", "value_degrees": 111.0}
{"angle": "C4-C5-C6", "value_degrees": 110.6}
{"angle": "C5-C6-C7", "value_degrees": 111.1}
{"angle": "C6-C7-C8", "value_degrees": 111.0}
{"angle": "C7-C8-C9", "value_degrees": 111.4}
{"angle": "C8-C9-C4", "value_degrees": 110.7}
{"angle": "C2-C10-N11", "value_degrees": 115.0}
{"angle": "C2-C10-C19", "value_degrees": 123.2}

C=CC[C@H]1CC[C@H](C(C)(C)C)CC1:

{"bond": "C1=C2", "length_angstrom": 1.332}
{"bond": "C2-C3", "length_angstrom": 1.496}
{"bond": "C3-C4", "length_angstrom": 1.530}
{"bond": "C4-C5", "length_angstrom": 1.524}
{"bond": "C5-C6", "length_angstrom": 1.526}
{"bond": "C6-C7", "length_angstrom": 1.531}
{"bond": "C7-C8", "length_angstrom": 1.550}
{"bond": "C8-C9", "length_angstrom": 1.530}
{"bond": "C8-C10", "length_angstrom": 1.529}
{"bond": "C8-C11", "length_angstrom": 1.530}
{"bond": "C7-C12", "length_angstrom": 1.531}
{"bond": "C12-C13", "length_angstrom": 1.526}
{"bond": "C13-C4", "length_angstrom": 1.523}
{"bond": "C1-H14", "length_angstrom": 1.082}
{"bond": "C1-H15", "length_angstrom": 1.081}
{"bond": "C2-H16", "length_angstrom": 1.086}
{"bond": "C3-H17", "length_angstrom": 1.094}
{"bond": "C3-H18", "length_angstrom": 1.094}
{"bond": "C4-H19", "length_angstrom": 1.098}
{"bond": "C5-H20", "length_angstrom": 1.093}
{"bond": "C5-H21", "length_angstrom": 1.096}
{"bond": "C6-H22", "length_angstrom": 1.090}
{"bond": "C6-H23", "length_angstrom": 1.094}
{"bond": "C7-H24", "length_angstrom": 1.099}
{"bond": "C9-H25", "length_angstrom": 1.092}
{"bond": "C9-H26", "length_angstrom": 1.089}
{"bond": "C9-H27", "length_angstrom": 1.091}
{"bond": "C10-H28", "length_angstrom": 1.091}
{"bond": "C10-H29", "length_angstrom": 1.090}
{"bond": "C10-H30", "length_angstrom": 1.090}
{"bond": "C11-H31", "length_angstrom": 1.089}
{"bond": "C11-H32", "length_angstrom": 1.092}
{"bond": "C11-H33", "length_angstrom": 1.091}
{"bond": "C12-H34", "length_angstrom": 1.094}
{"bond": "C12-H35", "length_angstrom": 1.090}
{"bond": "C13-H36", "length_angstrom": 1.091}
{"bond": "C13-H37", "length_angstrom": 1.096}

{"angle": "C1-C2-C3", "value_degrees": 124.8}
{"angle": "C2-C3-C4", "value_degrees": 113.3}
{"angle": "C3-C4-C5", "value_degrees": 111.0}
{"angle": "C3-C4-C13", "value_degrees": 112.1}
{"angle": "C5-C4-C13", "value_degrees": 109.5}
{"angle": "C4-C5-C6", "value_degrees": 112.0}
{"angle": "C5-C6-C7", "value_degrees": 111.8}
{"angle": "C6-C7-C8", "value_degrees": 113.9}
{"angle": "C6-C7-C12", "value_degrees": 108.8}
{"angle": "C8-C7-C12", "value_degrees": 114.0}
{"angle": "C7-C8-C9", "value_degrees": 109.8}
{"angle": "C7-C8-C10", "value_degrees": 112.3}
{"angle": "C7-C8-C11", "value_degrees": 109.8}
{"angle": "C9-C8-C10", "value_degrees": 108.7}

O=C(NC1CC1)N[C@@]12CCCC[C@@H]1[C@@H]1SCS[C@H]1CC2:

{"bond": "O1=C2", "length_angstrom": 1.221}
{"bond": "C2-N3", "length_angstrom": 1.385}
{"bond": "N3-C4", "length_angstrom": 1.426}
{"bond": "C4-C5", "length_angstrom": 1.496}
{"bond": "C5-C6", "length_angstrom": 1.502}
{"bond": "C2-N7", "length_angstrom": 1.364}
{"bond": "N7-C8", "length_angstrom": 1.466}
{"bond": "C8-C9", "length_angstrom": 1.547}
{"bond": "C9-C10", "length_angstrom": 1.521}
{"bond": "C10-C11", "length_angstrom": 1.537}
{"bond": "C11-C12", "length_angstrom": 1.538}
{"bond": "C12-C13", "length_angstrom": 1.525}
{"bond": "C13-C14", "length_angstrom": 1.531}
{"bond": "C14-S15", "length_angstrom": 1.822}
{"bond": "S15-C16", "length_angstrom": 1.826}
{"bond": "C16-S17", "length_angstrom": 1.803}
{"bond": "S17-C18", "length_angstrom": 1.805}
{"bond": "C18-C19", "length_angstrom": 1.520}
{"bond": "C19-C20", "length_angstrom": 1.525}
{"bond": "C6-C4", "length_angstrom": 1.509}
{"bond": "C13-C8", "length_angstrom": 1.553}
{"bond": "C18-C14", "length_angstrom": 1.518}
{"bond": "C20-C8", "length_angstrom": 1.538}
{"bond": "N3-H21", "length_angstrom": 1.007}
{"bond": "C4-H22", "length_angstrom": 1.085}
{"bond": "C5-H23", "length_angstrom": 1.079}
{"bond": "C5-H24", "length_angstrom": 1.078}
{"bond": "C6-H25", "length_angstrom": 1.080}
{"bond": "C6-H26", "length_angstrom": 1.080}
{"bond": "N7-H27", "length_angstrom": 1.005}
{"bond": "C9-H28", "length_angstrom": 1.088}
{"bond": "C9-H29", "length_angstrom": 1.093}
{"bond": "C10-H30", "length_angstrom": 1.090}
{"bond": "C10-H31", "length_angstrom": 1.093}
{"bond": "C11-H32", "length_angstrom": 1.091}
{"bond": "C11-H33", "length_angstrom": 1.091}
{"bond": "C12-H34", "length_angstrom": 1.089}
{"bond": "C12-H35", "length_angstrom": 1.092}
{"bond": "C13-H36", "length_angstrom": 1.098}
{"bond": "C14-H37", "length_angstrom": 1.092}
{"bond": "C16-H38", "length_angstrom": 1.087}
{"bond": "C16-H39", "length_angstrom": 1.087}
{"bond": "C18-H40", "length_angstrom": 1.094}
{"bond": "C19-H41", "length_angstrom": 1.090}
{"bond": "C19-H42", "length_angstrom": 1.092}
{"bond": "C20-H43", "length_angstrom": 1.093}
{"bond": "C20-H44", "length_angstrom": 1.088}

{"angle": "O1-C2-N3", "value_degrees": 121.1}
{"angle": "O1-C2-N7", "value_degrees": 124.4}
{"angle": "N3-C2-N7", "value_degrees": 114.4}
{"angle": "C2-N3-C4", "value_degrees": 123.4}
{"angle": "N3-C4-C5", "value_degrees": 117.0}
{"angle": "N3-C4-C6", "value_degrees": 117.9}
{"angle": "C5-C4-C6", "value_degrees": 60.0}
{"angle": "C4-C5-C6", "value_degrees": 60.4}
{"angle": "C5-C6-C4", "value_degrees": 59.6}
{"angle": "C2-N7-C8", "value_degrees": 124.4}
{"angle": "N7-C8-C9", "value_degrees": 111.2}
{"angle": "N7-C8-C13", "value_degrees": 105.5}
{"angle": "N7-C8-C20", "value_degrees": 110.4}
{"angle": "C9-C8-C13", "value_degrees": 109.5}

O=C(NC1CC1)N[C@@]12CCCC[C@@H]1[C@H]1SCS[C@H]1CC2:

{"bond": "O1=C2", "length_angstrom": 1.221}
{"bond": "C2-N3", "length_angstrom": 1.386}
{"bond": "N3-C4", "length_angstrom": 1.426}
{"bond": "C4-C5", "length_angstrom": 1.509}
{"bond": "C5-C6", "length_angstrom": 1.502}
{"bond": "C2-N7", "length_angstrom": 1.363}
{"bond": "N7-C8", "length_angstrom": 1.465}
{"bond": "C8-C9", "length_angstrom": 1.537}
{"bond": "C9-C10", "length_angstrom": 1.520}
{"bond": "C10-C11", "length_angstrom": 1.522}
{"bond": "C11-C12", "length_angstrom": 1.522}
{"bond": "C12-C13", "length_angstrom": 1.529}
{"bond": "C13-C14", "length_angstrom": 1.534}
{"bond": "C14-S15", "length_angstrom": 1.804}
{"bond": "S15-C16", "length_angstrom": 1.797}
{"bond": "C16-S17", "length_angstrom": 1.815}
{"bond": "S17-C18", "length_angstrom": 1.831}
{"bond": "C18-C19", "length_angstrom": 1.537}
{"bond": "C19-C20", "length_angstrom": 1.520}
{"bond": "C6-C4", "length_angstrom": 1.496}
{"bond": "C13-C8", "length_angstrom": 1.554}
{"bond": "C18-C14", "length_angstrom": 1.539}
{"bond": "C20-C8", "length_angstrom": 1.546}
{"bond": "N3-H21", "length_angstrom": 1.006}
{"bond": "C4-H22", "length_angstrom": 1.085}
{"bond": "C5-H23", "length_angstrom": 1.079}
{"bond": "C5-H24", "length_angstrom": 1.080}
{"bond": "C6-H25", "length_angstrom": 1.079}
{"bond": "C6-H26", "length_angstrom": 1.078}
{"bond": "N7-H27", "length_angstrom": 1.005}
{"bond": "C9-H28", "length_angstrom": 1.094}
{"bond": "C9-H29", "length_angstrom": 1.089}
{"bond": "C10-H30", "length_angstrom": 1.091}
{"bond": "C10-H31", "length_angstrom": 1.093}
{"bond": "C11-H32", "length_angstrom": 1.095}
{"bond": "C11-H33", "length_angstrom": 1.091}
{"bond": "C12-H34", "length_angstrom": 1.094}
{"bond": "C12-H35", "length_angstrom": 1.090}
{"bond": "C13-H36", "length_angstrom": 1.098}
{"bond": "C14-H37", "length_angstrom": 1.092}
{"bond": "C16-H38", "length_angstrom": 1.087}
{"bond": "C16-H39", "length_angstrom": 1.088}
{"bond": "C18-H40", "length_angstrom": 1.089}
{"bond": "C19-H41", "length_angstrom": 1.090}
{"bond": "C19-H42", "length_angstrom": 1.092}
{"bond": "C20-H43", "length_angstrom": 1.093}
{"bond": "C20-H44", "length_angstrom": 1.088}

{"angle": "O1-C2-N3", "value_degrees": 121.0}
{"angle": "O1-C2-N7", "value_degrees": 124.4}
{"angle": "N3-C2-N7", "value_degrees": 114.5}
{"angle": "C2-N3-C4", "value_degrees": 123.5}
{"angle": "N3-C4-C5", "value_degrees": 118.0}
{"angle": "N3-C4-C6", "value_degrees": 116.8}
{"angle": "C5-C4-C6", "value_degrees": 60.0}
{"angle": "C4-C5-C6", "value_degrees": 59.6}
{"angle": "C5-C6-C4", "value_degrees": 60.4}
{"angle": "C2-N7-C8", "value_degrees": 124.5}
{"angle": "N7-C8-C9", "value_degrees": 110.6}
{"angle": "N7-C8-C13", "value_degrees": 105.0}
{"angle": "N7-C8-C20", "value_degrees": 110.8}
{"angle": "C9-C8-C13", "value_degrees": 111.1}

C#Cc1coc(C(=O)N[C@@H]2CC[C@@H](NC)C[C@@H]2C(C)C)c1C#C:

{"bond": "C1#C2", "length_angstrom": 1.206}
{"bond": "C2-C3", "length_angstrom": 1.418}
{"bond": "C3:C4", "length_angstrom": 1.360}
{"bond": "C4:O5", "length_angstrom": 1.353}
{"bond": "O5:C6", "length_angstrom": 1.365}
{"bond": "C6-C7", "length_angstrom": 1.477}
{"bond": "C7=O8", "length_angstrom": 1.220}
{"bond": "C7-N9", "length_angstrom": 1.352}
{"bond": "N9-C10", "length_angstrom": 1.452}
{"bond": "C10-C11", "length_angstrom": 1.523}
{"bond": "C11-C12", "length_angstrom": 1.525}
{"bond": "C12-C13", "length_angstrom": 1.524}
{"bond": "C13-N14", "length_angstrom": 1.457}
{"bond": "N14-C15", "length_angstrom": 1.455}
{"bond": "C13-C16", "length_angstrom": 1.522}
{"bond": "C16-C17", "length_angstrom": 1.534}
{"bond": "C17-C18", "length_angstrom": 1.547}
{"bond": "C18-C19", "length_angstrom": 1.531}
{"bond": "C18-C20", "length_angstrom": 1.529}
{"bond": "C6:C21", "length_angstrom": 1.365}
{"bond": "C21-C22", "length_angstrom": 1.415}
{"bond": "C22#C23", "length_angstrom": 1.206}
{"bond": "C21:C3", "length_angstrom": 1.445}
{"bond": "C17-C10", "length_angstrom": 1.544}
{"bond": "C1-H24", "length_angstrom": 1.061}
{"bond": "C4-H25", "length_angstrom": 1.074}
{"bond": "N9-H26", "length_angstrom": 1.005}
{"bond": "C10-H27", "length_angstrom": 1.093}
{"bond": "C11-H28", "length_angstrom": 1.091}
{"bond": "C11-H29", "length_angstrom": 1.094}
{"bond": "C12-H30", "length_angstrom": 1.090}
{"bond": "C12-H31", "length_angstrom": 1.093}
{"bond": "C13-H32", "length_angstrom": 1.104}
{"bond": "N14-H33", "length_angstrom": 1.012}
{"bond": "C15-H34", "length_angstrom": 1.099}
{"bond": "C15-H35", "length_angstrom": 1.088}
{"bond": "C15-H36", "length_angstrom": 1.088}
{"bond": "C16-H37", "length_angstrom": 1.094}
{"bond": "C16-H38", "length_angstrom": 1.091}
{"bond": "C17-H39", "length_angstrom": 1.094}
{"bond": "C18-H40", "length_angstrom": 1.095}
{"bond": "C19-H41", "length_angstrom": 1.092}
{"bond": "C19-H42", "length_angstrom": 1.090}
{"bond": "C19-H43", "length_angstrom": 1.086}
{"bond": "C20-H44", "length_angstrom": 1.092}
{"bond": "C20-H45", "length_angstrom": 1.090}
{"bond": "C20-H46", "length_angstrom": 1.089}
{"bond": "C23-H47", "length_angstrom": 1.061}

{"angle": "C1-C2-C3", "value_degrees": 178.9}
{"angle": "C2-C3-C4", "value_degrees": 127.2}
{"angle": "C2-C3-C21", "value_degrees": 126.9}
{"angle": "C4-C3-C21", "value_degrees": 106.0}
{"angle": "C3-C4-O5", "value_degrees": 110.8}
{"angle": "C4-O5-C6", "value_degrees": 107.3}
{"angle": "O5-C6-C7", "value_degrees": 118.1}
{"angle": "O5-C6-C21", "value_degrees": 110.3}
{"angle": "C7-C6-C21", "value_degrees": 131.6}
{"angle": "C6-C7-O8", "value_degrees": 121.0}
{"angle": "C6-C7-N9", "value_degrees": 114.8}
{"angle": "O8-C7-N9", "value_degrees": 124.2}
{"angle": "C7-N9-C10", "value_degrees": 121.5}
{"angle": "N9-C10-C11", "value_degrees": 108.9}